**Calculated torsional energies (gas phase, the rest relaxed at each angle, atoms numbered as in the SMILES, hydrogens last, machine-learned potential, ±0.1 kcal/mol)**

CP(C)[C@@H]1[C@@H]2[C@@H](c3ccncc3)[C@@H]21

C1-P2-C4-C5 angle (degrees),energy (kcal/mol)
0,4.5
30,4.8
60,3.9
90,3.4
120,2.0
150,0.3
180,0.3
210,1.9
240,3.3
270,3.6
300,4.5
330,4.6

COC1=CCC1

C1-O2-C3-C4 angle (degrees),energy (kcal/mol)
0,0.0
30,1.8
60,5.2
90,6.0
120,4.6
150,3.2
180,3.1
210,3.2
240,4.6
270,6.0
300,5.2
330,1.8

CC[C@@H](Br)[Si](C)(C)C

C2-C3-Si5-C6 angle (degrees),energy (kcal/mol)
0,3.3
30,1.4
60,0.0
90,1.5
120,3.3
150,1.3
180,0.0
210,1.5
240,3.3
270,1.4
300,0.0
330,1.3

O=[N+]([O-])c1ccc(C2C=CC=CC=C2)cc1

O1-N2-C4-C5 angle (degrees),energy (kcal/mol)
0,0.0
30,0.9
60,3.7
90,5.6
120,3.7
150,0.9
180,0.0
210,0.9
240,3.7
270,5.6
300,3.7
330,0.9